A relaxed molecule: calculated positions (Å); atoms in the order of the SMILES, hydrogens last

19
C6H6O6S
C 1.977 2.035 1.013
S 2.280 0.300 1.004
O 3.111 -0.002 -0.115
O 2.623 -0.127 2.324
C 0.684 -0.371 0.710
C -0.085 -1.176 1.490
C -1.259 -1.436 0.727
C -1.099 -0.760 -0.444
C -2.005 -0.656 -1.586
O -3.072 -1.215 -1.662
O -1.517 0.141 -2.548
O -2.446 0.213 -3.639
O 0.088 -0.103 -0.475
H 1.569 2.322 0.048
H 2.946 2.504 1.172
H 1.297 2.271 1.827
H 0.171 -1.528 2.473
H -2.111 -2.035 0.993
H -3.156 -0.376 -3.310

Bonds of each atom but hydrogen, with their lengths:
C1: S2 1.761, H14 1.086, H15 1.088, H16 1.087
S2: C1 1.761, O3 1.426, O4 1.429, C5 1.756
O3: S2 1.426
O4: S2 1.429
C5: S2 1.756, C6 1.359, O13 1.353
C6: C5 1.359, C7 1.424, H17 1.075
C7: C6 1.424, C8 1.362, H18 1.075
C8: C7 1.362, C9 1.461, O13 1.357
C9: C8 1.461, O10 1.207, O11 1.341
O10: C9 1.207
O11: C9 1.341, O12 1.435
O12: O11 1.435, H19 0.979
O13: C5 1.353, C8 1.357

Double bonds: S2=O3, S2=O4, C9=O10
Aromatic bonds: C5:C6, C5:O13, C6:C7, C7:C8, C8:O13

SMILES: CS(=O)(=O)c1ccc(C(=O)OO)o1